**Tautomers, computed (gas phase, 298.15 K, ±1 to 3 kJ/mol)**

tautomer A,tautomer B,ΔH (A to B) (kJ/mol),ΔG (A to B) (kJ/mol)
C=CCC=CCOC(C=C)C(N)=O,C=CCC=CCOC(C=C)C(=N)O,53,53
C=CCC=CCOC(C=C)C(N)=O,C=CCC=CCOC(C=C)=C(N)O,76,75
CC(=O)OC(N)C(=O)NCc1ccccc1,C=C(O)OC(N)=C(O)NCc1ccccc1,209,210
CC(=O)OC(N)C(=O)NCc1ccccc1,CC(=O)OC(N)C(O)=NCc1ccccc1,57,58
CC(=O)OC(N)C(=O)NCc1ccccc1,C=C(O)OC(N)C(=O)NCc1ccccc1,103,107
CC(=O)OC(N)C(=O)NCc1ccccc1,C=C(O)OC(=N)C(O)NCc1ccccc1,177,180
COP(=O)(CC(=O)CC(C)(C)C)OC,COP(=O)(C=C(O)CC(C)(C)C)OC,6,7
COP(=O)(CC(=O)CC(C)(C)C)OC,COP(=O)(CC(O)=CC(C)(C)C)OC,48,47
O=C(C=CO)CS,O=CCC(=O)CS,20,14
O=C(C=CO)CS,OC=CC(O)C=S,90,93
O=C(C=CO)CS,OC=CC(O)=CS,43,45
O=C(C=CO)CS,O=CC=C(O)CS,3,3
BCC(C)=O,BCC(=C)O,52,57
BCC(C)=O,BC=C(C)O,-1,3
BCC(N)=O,BCC(=N)O,47,50
BCC(N)=O,BC=C(N)O,16,19
BCCC(C)=O,BCCC(=C)O,50,53
BCCC(C)=O,BCC=C(C)O,23,31
BCNC(C)=O,BCN=C(C)O,58,60
BCNC(C)=O,BCNC(=C)O,101,106
C#CCBCC(C)=O,C#CCBC=C(C)O,2,6
C#CCBCC(C)=O,C#CCBCC(=C)O,58,64
CBCC(=O)O,CBC=C(O)O,50,55
CBCC(C)=O,C=C(O)CBC,50,53
CBCC(C)=O,CBC=C(C)O,5,9